Calculated bond strengths (isolated molecules, 298.15 K, some bonds left out, ±0.5 kcal/mol)

CC(=O)Oc1nc(S)cs1:

bond: radicals formed, bond dissociation enthalpy (kcal/mol)
C-O: C[C]=O (acetyl radical) + [O]c1nc(S)cs1, 60.5
S-H: CC(=O)Oc1nc([S])cs1 + [H] (hydrogen atom), 79.7
C-S: CC(=O)Oc1n[c]cs1 + [SH] (sulfanyl radical), 89.5
C-C: [CH3] (methyl radical) + O=[C]Oc1nc(S)cs1, 94.5
C-H: [CH2]C(=O)Oc1nc(S)cs1 + [H] (hydrogen atom), 98.7
C-H: CC(=O)Oc1nc(S)[c]s1 + [H] (hydrogen atom), 119.2

CC(=O)c1csc(Br)n1:

C-Br: CC(=O)c1cs[c]n1 + [Br] (bromine atom), 78.5
C-C: [CH3] (methyl radical) + O=[C]c1csc(Br)n1, 88.7
C-H: [CH2]C(=O)c1csc(Br)n1 + [H] (hydrogen atom), 95.7
C-C: C[C]=O (acetyl radical) + Brc1n[c]cs1, 101.2
C-H: CC(=O)c1[c]sc(Br)n1 + [H] (hydrogen atom), 120.0

CC(=O)c1csc(C#N)n1:

C-C: [CH3] (methyl radical) + N#Cc1nc([C]=O)cs1, 89.3
C-H: [CH2]C(=O)c1csc(C#N)n1 + [H] (hydrogen atom), 95.6
C-C: C[C]=O (acetyl radical) + N#Cc1n[c]cs1, 101.0
C-H: CC(=O)c1[c]sc(C#N)n1 + [H] (hydrogen atom), 120.5
C-C: CC(=O)c1cs[c]n1 + [C]#N, 127.4

CC(=O)c1csc(C(C)=O)n1:

C-C: [CH3] (methyl radical) + CC(=O)c1nc([C]=O)cs1, 88.3
C-C: CC(=O)c1csc([C]=O)n1 + [CH3] (methyl radical), 89.0
C-H: [CH2]C(=O)c1csc(C(C)=O)n1 + [H] (hydrogen atom), 95.7
C-H: [CH2]C(=O)c1nc(C(C)=O)cs1 + [H] (hydrogen atom), 95.9
C-C: CC(=O)c1cs[c]n1 + C[C]=O (acetyl radical), 98.4
C-C: C[C]=O (acetyl radical) + CC(=O)c1n[c]cs1, 100.8
C-H: CC(=O)c1[c]sc(C(C)=O)n1 + [H] (hydrogen atom), 119.9